# Computed electron affinities of radicals (gas phase, 298.15 K, ±0.5 kcal/mol)

| radical | anion | electron affinity (kcal/mol) |
| --- | --- | --- |
| [O]N1CCN(C=O)CC1 | O=CN1CCN([O-])CC1 | 23.7 |